Computed conformers of COC(=O)[C@@]12C[C@@H]1[C@H]([C@H](O)[C@@H]1N[C@@H]3[C@H](CCC[C@@H]3S)C[C@@H]1N)CS2 (isolated molecules, atoms numbered as in the SMILES, hydrogens last, from a machine-learned potential, ±0.1 kcal/mol)

conformer	shape	relative energy (kcal/mol)
1	C1-O2-C3-O4 0°; O2-C3-C5-C6 144°; C7-C8-C9-O10 -61°; C8-C9-O10-H33 -176°; C8-C9-C11-N12 -47°; C9 on C11 axial; C18 on C13 equatorial; C15 on C14 equatorial; N22 on C21 equatorial; N12 on C13 equatorial; C20 on C14 equatorial; S19 on C18 axial; hydrogen bond O10-H···N22 1.91 Å	0.00
2	C1-O2-C3-O4 0°; O2-C3-C5-C6 146°; C7-C8-C9-O10 -162°; C8-C9-O10-H33 -175°; C8-C9-C11-N12 -51°; C9 on C11 axial; C18 on C13 equatorial; C15 on C14 equatorial; N22 on C21 equatorial; N12 on C13 equatorial; C20 on C14 equatorial; S19 on C18 axial; hydrogen bond O10-H···N22 1.86 Å	1.19
3	C1-O2-C3-O4 0°; O2-C3-C5-C6 142°; C7-C8-C9-O10 -62°; C8-C9-O10-H33 -177°; C8-C9-C11-N12 -47°; C9 on C11 axial; C18 on C13 equatorial; C15 on C14 equatorial; N22 on C21 equatorial; N12 on C13 equatorial; C20 on C14 equatorial; S19 on C18 axial; hydrogen bond O10-H···N22 1.91 Å	1.48
4	C1-O2-C3-O4 -1°; O2-C3-C5-C6 145°; C7-C8-C9-O10 -83°; C8-C9-O10-H33 -82°; C8-C9-C11-N12 -174°; hydrogen bond O10-H···N22 1.95 Å; hydrogen bond N12-H···O10 2.28 Å	4.56
5	C1-O2-C3-O4 0°; O2-C3-C5-C6 -33°; C7-C8-C9-O10 -60°; C8-C9-O10-H33 -138°; C8-C9-C11-N12 -143°; hydrogen bond O10-H···N22 1.84 Å	7.31